Computed effects of one substituent (gas phase, 298.15 K, machine-learned potential, ±2 kJ/mol):

Bond dissociation enthalpy:

substituent	molecule	product	bond dissociation enthalpy (kJ/mol)
nitro	CC(=O)Oc1cccc(NC(=O)C[N+](=O)[O-])c1	CC(=O)Oc1cc[c]c(NC(=O)C[N+](=O)[O-])c1 + [H]	478.0
tert-butyl	CC(=O)Oc1cccc(NC(=O)CC(C)(C)C)c1	CC(=O)Oc1cc[c]c(NC(=O)CC(C)(C)C)c1 + [H]	475.6
vinyl	C=CCC(=O)Nc1cccc(OC(C)=O)c1	C=CCC(=O)Nc1[c]ccc(OC(C)=O)c1 + [H]	476.1
aminomethyl	CC(=O)Oc1cccc(NC(=O)CCN)c1	CC(=O)Oc1cc[c]c(NC(=O)CCN)c1 + [H]	476.2
formyl	CC(=O)Oc1cccc(NC(=O)CC=O)c1	CC(=O)Oc1cc[c]c(NC(=O)CC=O)c1 + [H]	477.5
acetoxy	CC(=O)OCC(=O)Nc1cccc(OC(C)=O)c1	CC(=O)OCC(=O)Nc1[c]ccc(OC(C)=O)c1 + [H]	477.4
dimethylamino	CC(=O)Oc1cccc(NC(=O)CN(C)C)c1	CC(=O)Oc1cc[c]c(NC(=O)CN(C)C)c1 + [H]	476.3
trifluoromethyl	CC(=O)Oc1cccc(NC(=O)CC(F)(F)F)c1	CC(=O)Oc1cc[c]c(NC(=O)CC(F)(F)F)c1 + [H]	476.8
ethyl	CCCC(=O)Nc1cccc(OC(C)=O)c1	CCCC(=O)Nc1[c]ccc(OC(C)=O)c1 + [H]	475.5
cyclopropyl	CC(=O)Oc1cccc(NC(=O)CC2CC2)c1	CC(=O)Oc1cc[c]c(NC(=O)CC2CC2)c1 + [H]	475.7
ethynyl	C#CCC(=O)Nc1cccc(OC(C)=O)c1	C#CCC(=O)Nc1[c]ccc(OC(C)=O)c1 + [H]	476.5
carboxy	CC(=O)Oc1cccc(NC(=O)CC(=O)O)c1	CC(=O)Oc1cc[c]c(NC(=O)CC(=O)O)c1 + [H]	477.6

Deprotonation enthalpy:

substituent	molecule	product	deprotonation enthalpy (kJ/mol)
carbamoyl	Cc1cccc(NCC(N)=O)c1	Cc1cccc(N[CH-]C(N)=O)c1	1530.7
nitro	Cc1cccc(NC[N+](=O)[O-])c1	Cc1cccc(N[CH-][N+](=O)[O-])c1	1458.3
formyl	Cc1cccc(NCC=O)c1	Cc1cccc(N[CH-]C=O)c1	1474.0
methylsulfonyl	Cc1cccc(NCS(C)(=O)=O)c1	Cc1cccc(N[CH-]S(C)(=O)=O)c1	1507.7
cyano	Cc1cccc(NCC#N)c1	Cc1cccc(N[CH-]C#N)c1	1519.6
carboxy	Cc1cccc(NCC(=O)O)c1	Cc1cccc(N[CH-]C(=O)O)c1	1502.4
acetyl	CC(=O)CNc1cccc(C)c1	CC(=O)[CH-]Nc1cccc(C)c1	1485.2
methoxycarbonyl	COC(=O)CNc1cccc(C)c1	COC(=O)[CH-]Nc1cccc(C)c1	1515.7

substituent	molecule	product	deprotonation enthalpy (kJ/mol)
ethynyl	C#Cc1cc(CO)n[nH]1	C#Cc1cc(CO)n[n-]1	1420.4
phenyl	OCc1cc(-c2ccccc2)[nH]n1	OCc1cc(-c2ccccc2)[n-]n1	1422.3
H	OCc1cc[nH]n1	OCc1cc[n-]n1	1452.1
formyl	O=Cc1cc(CO)n[nH]1	O=Cc1cc(CO)n[n-]1	1393.4
cyano	N#Cc1cc(CO)n[nH]1	N#Cc1cc(CO)n[n-]1	1370.6
hydroxy	OCc1cc(O)[nH]n1	OCc1cc(O)[n-]n1	1428.7
ethyl	CCc1cc(CO)n[nH]1	CCc1cc(CO)n[n-]1	1453.0
trifluoromethyl	OCc1cc(C(F)(F)F)[nH]n1	OCc1cc(C(F)(F)F)[n-]n1	1389.1
isopropyl	CC(C)c1cc(CO)n[nH]1	CC(C)c1cc(CO)n[n-]1	1449.4